Bond lengths and angles (computed, gas phase, atoms numbered as in the SMILES, hydrogens last)

**CO/C=C/[C@H]1C[C@H]1c1ccc([N+](=O)[O-])cc1**

bond	length (Å)
C1-O2	1.416
O2-C3	1.351
C3=C4	1.336
C4-C5	1.481
C5-C6	1.497
C6-C7	1.505
C7-C8	1.480
C8:C9	1.398
C9:C10	1.388
C10:C11	1.386
C11-N12	1.465
N12=O13	1.223
N12-O14	1.223
C11:C15	1.386
C15:C16	1.386
C7-C5	1.529
C16:C8	1.399

angle	value (degrees)
C1-O2-C3	115.7
O2-C3-C4	127.8
C3-C4-C5	122.1
C4-C5-C6	121.8
C4-C5-C7	120.4
C6-C5-C7	59.6
C5-C6-C7	61.2
C6-C7-C8	123.2
C6-C7-C5	59.1
C8-C7-C5	121.2
C7-C8-C9	123.4
C7-C8-C16	118.3
C9-C8-C16	118.3
C8-C9-C10	121.0

**CO/C=C/[C@H]1C[C@@H]1c1ccc([N+](=O)[O-])cc1**

bond	length (Å)
C1-O2	1.415
O2-C3	1.352
C3=C4	1.337
C4-C5	1.481
C5-C6	1.494
C6-C7	1.510
C7-C8	1.477
C8:C9	1.399
C9:C10	1.386
C10:C11	1.387
C11-N12	1.465
N12=O13	1.223
N12-O14	1.223
C11:C15	1.385
C15:C16	1.387
C7-C5	1.520
C16:C8	1.398

angle	value (degrees)
C1-O2-C3	115.9
O2-C3-C4	127.7
C3-C4-C5	122.4
C4-C5-C6	122.0
C4-C5-C7	119.5
C6-C5-C7	60.1
C5-C6-C7	60.8
C6-C7-C8	121.5
C6-C7-C5	59.1
C8-C7-C5	120.6
C7-C8-C9	122.2
C7-C8-C16	119.4
C9-C8-C16	118.5
C8-C9-C10	121.1

**CO/C=C\[C@H]1C[C@@H]1c1ccc([N+](=O)[O-])cc1**

bond	length (Å)
C1-O2	1.418
O2-C3	1.363
C3=C4	1.335
C4-C5	1.478
C5-C6	1.502
C6-C7	1.505
C7-C8	1.478
C8:C9	1.400
C9:C10	1.386
C10:C11	1.387
C11-N12	1.464
N12=O13	1.223
N12-O14	1.223
C11:C15	1.385
C15:C16	1.387
C7-C5	1.524
C16:C8	1.398

angle	value (degrees)
C1-O2-C3	113.8
O2-C3-C4	122.9
C3-C4-C5	127.7
C4-C5-C6	122.8
C4-C5-C7	121.6
C6-C5-C7	59.6
C5-C6-C7	60.9
C6-C7-C8	121.2
C6-C7-C5	59.4
C8-C7-C5	119.9
C7-C8-C9	122.1
C7-C8-C16	119.4
C9-C8-C16	118.4
C8-C9-C10	121.1

**CO/C=C/[C@H]1C[C@@H]1c1ccccc1**

bond	length (Å)
C1-O2	1.414
O2-C3	1.354
C3=C4	1.336
C4-C5	1.483
C5-C6	1.510
C6-C7	1.503
C7-C8	1.490
C8:C9	1.394
C9:C10	1.392
C10:C11	1.390
C11:C12	1.392
C12:C13	1.389
C7-C5	1.504
C13:C8	1.396

angle	value (degrees)
C1-O2-C3	115.8
O2-C3-C4	127.8
C3-C4-C5	122.3
C4-C5-C6	120.6
C4-C5-C7	121.7
C6-C5-C7	59.8
C5-C6-C7	59.9
C6-C7-C8	120.8
C6-C7-C5	60.3
C8-C7-C5	119.9
C7-C8-C9	121.3
C7-C8-C13	120.0
C9-C8-C13	118.7
C8-C9-C10	120.7